Isomers (calculated, gas phase, 298.15 K)

C12H17N7O4S (±0.3 kcal/mol):

isomer: ΔH relative to the lowest isomer listed (kcal/mol)
C[C@H](CCN[C@@H]1Cc2nnsc2CO1)n1nc(CO)c([N+](=O)[O-])n1: 0.0
C[C@H](CCN[C@H]1Cc2nnsc2CO1)n1nc(CO)c([N+](=O)[O-])n1: 0.8

C9H16BrNO (±0.2 kcal/mol):

CO[C@]12CCC[C@@]1(Br)CCNC2: 0.0
CO[C@]12CCC[C@]1(Br)CCNC2: 0.9

C9H8O2 (±0.2 kcal/mol):

C#CC[C@H]1C(=O)OC[C@@H]1C#C: 0.0
C#CC[C@H]1C(=O)OC[C@H]1C#C: 0.8

C11H14FN5O2S (±0.9 kcal/mol):

CNc1ccnnc1CO[C@H]1[C@H](SCF)O[C@@]1(N)C#N: 10.8
C[C@](c1ccccc1)(n1nc(F)c(NN)n1)S(C)(=O)=O: 0.0

C16H15N3O2 (±0.9 kcal/mol):

CN(c1ccccc1)c1ccc([C@H](O)/C=N/O)cc1C#N: 69.8
CC(=O)c1c(CN)cc2cnc3ccc(N)cc3c2c1O: 0.0

C10H9FO2 (±0.6 kcal/mol):

O=C1C[C@H](c2ccc(F)cc2)CO1: 0.0
O=C1OCC[C@H]1c1ccc(F)cc1: 0.6